**Isomers (computed, isolated molecules, 298.15 K)**

C6H7NO2 (±1.7 kJ/mol)

| isomer | enthalpy above the lowest of these (kJ/mol) |
| --- | --- |
| OCOc1ccncc1 | 0 |
| N#CC/C=C/C(=O)CO | 48 |
| OC/N=C/c1ccco1 | 81 |
| C=CCC(=O)/N=C/C=O | 99 |

C12H9N3O3S (±3 kJ/mol)

| isomer | enthalpy above the lowest of these (kJ/mol) |
| --- | --- |
| C=Cc1nsc(C(=O)Oc2ccccc2C(N)=O)n1 | 0 |
| NS(=O)(=O)c1ccc2c(O)cc3nnccc3c2c1 | 74 |

C6H10FP (±1.5 kJ/mol)

| isomer | enthalpy above the lowest of these (kJ/mol) |
| --- | --- |
| C=C(/C=C/F)P(C)C | 0 |
| CP(C)[C@@H]1C=C(F)C1 | 29 |
| CP(C)C=C=CCF | 49 |
| CP(C)[C@@H]1[C@@H]2[C@@H](F)[C@@H]21 | 110 |

C17H16O2 (±3 kJ/mol)

| isomer | enthalpy above the lowest of these (kJ/mol) |
| --- | --- |
| C=Cc1cc(O)c(C)c(CC(=O)c2ccccc2)c1 | 0 |
| CCOc1cc(C(=O)c2ccccc2)cc2c1CC2 | 89 |

C8H16BNO2 (±0.9 kJ/mol)

| isomer | enthalpy above the lowest of these (kJ/mol) |
| --- | --- |
| C=C[C@@H](N/C=C/C(C)C)B(O)O | 0 |
| C=C[C@@H](N/C=C\C(C)C)B(O)O | 6 |

C9H9F3N4O3S (±4 kJ/mol)

| isomer | enthalpy above the lowest of these (kJ/mol) |
| --- | --- |
| O=C([C@@H]1CN[C@@H]2SCO[C@@H]21)n1cnc(OC(F)(F)F)n1 | 0 |
| FC(F)(F)O[C@@]12CCS[C@]1(/C=C/c1nnno1)OCN2 | 177 |

C7H7NO2S (±0.9 kJ/mol)

| isomer | enthalpy above the lowest of these (kJ/mol) |
| --- | --- |
| C=C[C@@H](S/C=C\C#N)C(=O)O | 0 |
| C=C[C@@H](S/C=C/C#N)C(=O)O | 3 |

C11H18N2Si (±3 kJ/mol)

| isomer | enthalpy above the lowest of these (kJ/mol) |
| --- | --- |
| C[Si](C)(C)c1cnc2c(n1)CCCC2 | 0 |
| C[Si](C)(C)[C@@H]1CCCc2nccnc21 | 2 |
| C[Si](C)(C)CC(=N)c1ccc(N)cc1 | 7 |
| C=Cc1cc(N(C)[Si](C)(C)C)ccn1 | 21 |
| C[Si](C)(C)[N@@]1C[C@H]1c1ccc(N)cc1 | 42 |
| C[Si](C)(C)/C=N/Cc1ccc(N)cc1 | 74 |
| C[Si](C)(C)[C@@H]1CCCc2cnncc21 | 88 |
| C[Si](C)(C)c1nccc(C2CCC2)n1 | 95 |
| C/N=C(/Cc1ccncc1)[Si](C)(C)C | 97 |
| C[Si](C)(C)[C@@H]1N[C@H]1c1ccc(N)cc1 | 101 |